Computed isomers (gas phase, 298.15 K)

C9H13NS (±0.9 kJ/mol):

isomer	relative enthalpy (kJ/mol)
C=C[C@@H](S/C=C/C#N)C(C)C	0
C=C[C@@H](S/C=C\C#N)C(C)C	0

C4H8N6O (±2 kJ/mol):

isomer	relative enthalpy (kJ/mol)
NCc1nnc(NO)c(N)n1	0
NC(N)(/C=N/O)c1cn[nH]n1	28
N[C@@H](/C=N/O)Cc1nnn[nH]1	54